# Computed conformers (isolated molecules, atoms numbered as in the SMILES, hydrogens last, from a machine-learned potential, ±0.004 eV)

## CC(C)(C)N1C[C@H]2C[C@H](F)NCC[C@H]2C[C@H]1C(=O)O

conformer: shape | relative energy (eV)
1: C1-C2-N5-C6 75°; C15-C16-C17-O18 -58°; C16-C17-O19-H44 4°; hydrogen bond O19-H···N5 1.85 Å | 0.000
2: C1-C2-N5-C6 -73°; C15-C16-C17-O18 -85°; C16-C17-O19-H44 12°; C2 on N5 equatorial; C8 on C7 axial; C13 on C14 equatorial; C17 on C16 equatorial; hydrogen bond O19-H···N5 1.99 Å | 0.016
3: C1-C2-N5-C6 69°; C15-C16-C17-O18 -50°; C16-C17-O19-H44 -4°; hydrogen bond O19-H···N5 1.86 Å | 0.038
4: C1-C2-N5-C6 -46°; C15-C16-C17-O18 -60°; C16-C17-O19-H44 4°; hydrogen bond O19-H···N5 1.86 Å | 0.154
5: C1-C2-N5-C6 57°; C15-C16-C17-O18 -76°; C16-C17-O19-H44 9°; hydrogen bond O19-H···N5 1.91 Å | 0.157

## CC(C)(C)N1C[C@H]2C[C@H](F)NCC[C@H]2C[C@@H]1C(=O)O

1: C1-C2-N5-C6 47°; C15-C16-C17-O18 39°; C16-C17-O19-H44 6°; hydrogen bond O19-H···N5 1.86 Å | 0.000
2: C1-C2-N5-C6 47°; C15-C16-C17-O18 -104°; C16-C17-O19-H44 -178°; C2 on N5 equatorial; C8 on C7 axial; C13 on C14 equatorial; C17 on C16 axial | 0.002
3: C1-C2-N5-C6 53°; C15-C16-C17-O18 60°; C16-C17-O19-H44 -2°; hydrogen bond O19-H···N5 1.86 Å | 0.066
4: C1-C2-N5-C6 47°; C15-C16-C17-O18 114°; C16-C17-O19-H44 177°; C2 on N5 equatorial; C8 on C7 equatorial; C13 on C14 axial; C17 on C16 equatorial | 0.160
5: C1-C2-N5-C6 -74°; C15-C16-C17-O18 -105°; C16-C17-O19-H44 -178°; C2 on N5 equatorial; C8 on C7 axial; C13 on C14 equatorial; C17 on C16 axial | 0.169

## CC(C)(C)N1CC[C@H](C#Cc2ccc(O)cc2)[C@H](C(=O)O)C1

1: C1-C2-N5-C6 -60°; C13-C14-O15-H39 0°; C8-C18-C19-O20 94°; C18-C19-O21-H43 -3°; C2 on N5 equatorial; C9 on C8 equatorial; C19 on C18 axial; hydrogen bond O21-H···N5 1.76 Å | 0.000
2: C1-C2-N5-C6 -177°; C13-C14-O15-H39 0°; C8-C18-C19-O20 -128°; C18-C19-O21-H43 -179°; C2 on N5 equatorial; C9 on C8 axial; C19 on C18 equatorial | 0.055
3: C1-C2-N5-C6 62°; C13-C14-O15-H39 180°; C8-C18-C19-O20 -128°; C18-C19-O21-H43 -180°; C2 on N5 equatorial; C9 on C8 axial; C19 on C18 equatorial | 0.060
4: C1-C2-N5-C6 167°; C13-C14-O15-H39 0°; C8-C18-C19-O20 -2°; C18-C19-O21-H43 179°; C2 on N5 equatorial; C9 on C8 equatorial; C19 on C18 axial | 0.115
5: C1-C2-N5-C6 178°; C13-C14-O15-H39 0°; C8-C18-C19-O20 -2°; C18-C19-O21-H43 180°; C2 on N5 equatorial; C9 on C8 equatorial; C19 on C18 axial | 0.116

## CC(C)(C)N1CC[C@H](C#Cc2ccc(O)cc2)[C@@H](C(=O)O)C1

1: C1-C2-N5-C6 -174°; C13-C14-O15-H39 -180°; C8-C18-C19-O20 166°; C18-C19-O21-H43 -178°; C2 on N5 equatorial; C9 on C8 axial; C19 on C18 axial | 0.000
2: C1-C2-N5-C6 -170°; C13-C14-O15-H39 180°; C8-C18-C19-O20 167°; C18-C19-O21-H43 -178°; C2 on N5 equatorial; C9 on C8 axial; C19 on C18 axial | 0.001
3: C1-C2-N5-C6 172°; C13-C14-O15-H39 0°; C8-C18-C19-O20 -138°; C18-C19-O21-H43 179°; C2 on N5 equatorial; C9 on C8 equatorial; C19 on C18 equatorial | 0.016
4: C1-C2-N5-C6 -49°; C13-C14-O15-H39 180°; C8-C18-C19-O20 -107°; C18-C19-O21-H43 6°; hydrogen bond O21-H···N5 1.85 Å | 0.145

## CC(C)(C)N1CC[C@]2(F)CC[C@H]3CCC[C@@]312

conformer: shape; relative energy (eV)
1: C1-C2-N5-C6 62°; 0.000
2: C1-C2-N5-C6 -42°; 0.061
3: C1-C2-N5-C6 -46°; 0.119
4: C1-C2-N5-C6 -68°; 0.181
5: C1-C2-N5-C6 58°; 0.184

## CC(C)(C)N1CC[C@]2(F)CC[C@@H]3CCC[C@@]312

1: C1-C2-N5-C6 -86°; 0.000
2: C1-C2-N5-C6 164°; 0.026